# Computed bonds broken and formed (isolated molecules, 298.15 K, bond dissociation enthalpies in kJ/mol, machine-learned potential, ±2 kJ/mol)

NC1CCCC1S + hydrogen chloride (Cl) -> SC1CCCC1Cl + ammonia (N): ΔH -9.9 kJ/mol
  broken: C-N in NC1CCCC1S 353.8, Cl-H in hydrogen chloride (Cl) 431.1
  formed: C-Cl in SC1CCCC1Cl 346.2, N-H in ammonia (N) 448.6

NC1CCCC1[N+](=O)[O-] + hydrogen ([H][H]) -> O=[NH+][O-] + aminocyclopentane (NC1CCCC1): ΔH -8.6 kJ/mol
  broken: N-C in NC1CCCC1[N+](=O)[O-] 257.5, H-H in hydrogen ([H][H]) 435.4
  formed: N-H in O=[NH+][O-] 294.5, C-H in aminocyclopentane (NC1CCCC1) 407.0

NC1CCCC1c1ccccc1 + hydrogen bromide (Br) -> bromobenzene (Brc1ccccc1) + aminocyclopentane (NC1CCCC1): ΔH 36.3 kJ/mol
  broken: C-C in NC1CCCC1c1ccccc1 421.9, Br-H in hydrogen bromide (Br) 364.7
  formed: C-Br in bromobenzene (Brc1ccccc1) 343.3, C-H in aminocyclopentane (NC1CCCC1) 407.0